Geometry, computed (isolated molecules, Å, at the energy minimum):

34
C15H14N2O3
C 0.48 2.09 0.99
C -1.66 -1.61 1.20
H -3.13 -4.44 0.56
H -1.26 -2.37 -3.00
C 1.31 -1.28 -1.70
H -0.80 1.12 3.01
C -2.15 -3.22 -0.92
H 1.13 0.97 -3.17
H -0.54 0.51 -2.82
C 0.88 0.05 -1.23
H 1.06 4.32 2.26
H 2.44 3.79 1.28
C -1.43 -2.08 -1.14
H -2.03 -1.03 3.23
C -0.16 0.74 0.99
O 0.26 2.95 0.18
C -0.86 0.43 2.19
H 0.17 1.92 -2.01
C 2.22 0.66 -0.72
N -2.39 -2.74 1.41
H 2.47 3.54 3.05
C -0.16 -0.12 -0.09
N 1.77 -2.28 -2.05
C 0.37 0.92 -2.39
O -1.15 -1.65 -2.39
H 2.54 0.19 0.20
C 1.85 3.57 2.16
C -1.54 -0.74 2.31
C -1.05 -1.26 -0.03
H -2.43 -3.86 -1.75
H 2.14 1.73 -0.59
H 2.98 0.47 -1.48
C -2.58 -3.53 0.38
O 1.27 2.26 2.06
SMILES: COC(=O)c1ccc2nccc(O)c2c1C(C)(C)C#N

57
C22H33NS
H 5.09 -2.55 1.63
H 1.21 -0.78 -1.41
H 0.75 1.11 0.39
C -3.30 1.72 -1.28
H -4.05 0.69 1.79
C -3.83 -0.67 -1.74
S -1.39 1.32 2.19
H -3.20 4.38 -3.40
H 3.40 -2.82 0.03
C -4.31 1.13 0.83
H -2.58 3.08 1.23
H -1.56 -0.73 1.01
C 5.52 -0.80 0.43
C 1.49 -0.50 2.65
C 3.91 -0.91 2.42
H -0.52 -0.92 3.34
H -1.35 2.49 0.10
H 3.87 -1.26 3.45
C 3.38 -1.86 -0.51
C 1.08 -0.89 -0.34
H -0.52 0.52 -0.67
H 5.37 -2.24 -1.15
H 1.74 -0.69 3.69
C -3.35 3.36 -3.07
H -4.68 -2.59 -1.90
H 4.02 0.18 2.48
H -4.21 0.30 -4.22
H 6.60 -0.86 0.26
C -4.66 -1.57 -2.27
C 2.49 -0.88 0.28
H -2.82 3.81 -1.04
C -3.76 2.38 -3.96
H -4.86 2.06 1.00
H 2.91 -2.09 -1.47
C -3.93 1.08 -3.52
C 0.15 0.23 0.15
C 2.54 -1.20 1.78
H 5.99 -1.31 2.46
H 5.29 0.27 0.52
C -0.71 -0.15 1.35
H 0.06 -2.01 2.10
H -3.20 -0.95 -0.91
C -3.71 0.72 -2.19
H 2.88 0.14 0.14
H -3.93 2.62 -5.00
C -2.13 2.18 0.79
H 2.35 -2.28 1.88
C -3.12 3.03 -1.74
H -4.95 0.44 0.28
C 5.17 -1.47 1.76
C 0.05 -0.96 2.41
H -5.35 -1.32 -3.06
H 4.79 -0.65 -1.58
N -3.08 1.36 0.07
H 1.56 0.59 2.52
H 0.61 -1.87 -0.19
C 4.80 -1.39 -0.78
SMILES: C=Cc1ccccc1N(C)CSC1CC[C@@H]2CCCCC[C@H]2CC1

57
C22H33NS
H 1.74 3.11 4.99
C 1.86 3.69 0.35
C 2.17 2.34 4.35
C 3.57 0.35 -0.08
H -0.16 -2.21 -2.55
H 0.95 5.05 -0.97
C -2.00 -0.83 -1.17
H -0.08 3.33 3.59
S -0.57 1.09 3.06
C -1.07 1.05 0.32
C 3.08 0.67 2.26
C -2.56 -3.18 -3.61
H -0.59 2.03 0.22
H 1.94 4.41 1.15
H -2.02 -2.72 -4.45
C 0.33 2.66 2.83
H -2.83 -0.65 -0.47
H -2.21 -2.82 -0.43
H 0.69 0.21 1.22
C -1.56 -3.86 -2.68
H 3.25 2.38 4.43
H -4.19 -1.81 -3.66
H -3.93 -2.50 -2.08
C -0.43 -2.07 0.45
C 2.97 1.57 -0.36
H -0.94 -4.53 -3.28
H 0.14 -3.52 -1.44
C -1.38 -2.18 -0.75
H -2.10 -4.49 -1.97
H 3.11 0.30 3.27
C -2.61 -0.85 -2.57
H 0.07 3.07 1.85
H 4.12 -1.03 1.47
H 0.55 -1.73 0.10
H 2.97 1.95 -1.37
C 2.42 2.36 0.65
H -0.28 -3.08 0.83
H -3.24 0.04 -2.66
H -3.21 -3.94 -4.04
C -3.41 -2.10 -2.96
H -0.03 0.08 -1.32
C -1.05 0.37 -1.05
C -0.66 -2.92 -1.88
H -1.81 -0.71 -3.31
C 3.64 -0.09 1.24
C 2.44 1.88 1.98
N 1.77 2.62 2.98
H 1.82 1.36 4.70
H -1.97 -1.17 1.72
C -0.88 -1.16 1.60
H -1.35 1.11 -1.79
C 1.29 4.04 -0.81
H -0.46 -1.55 2.54
H 1.15 3.33 -1.61
C -0.38 0.27 1.43
H -2.11 1.23 0.61
H 3.99 -0.24 -0.88
SMILES: C=Cc1ccccc1N(C)CS[C@@H]1CC[C@H]2CCCCC[C@H]2CC1

57
C22H33NS
H -1.36 -2.24 7.42
C -2.92 -0.46 4.99
C 0.46 -0.87 3.39
H -3.08 1.83 1.86
C -0.39 0.76 0.04
H 0.39 -1.19 0.47
H 0.87 1.84 -6.04
H 3.04 -1.67 -3.04
H 2.26 -1.58 2.55
H 1.92 -2.15 -4.99
H 2.49 1.97 -3.00
H 2.37 1.65 -5.17
H -0.21 0.85 -3.81
C -2.73 -1.12 6.20
C -0.39 1.84 -1.04
H -3.88 -0.00 4.79
C 1.35 1.27 -5.25
H -3.07 1.91 3.63
H 1.71 2.24 -0.69
N -2.08 0.27 2.80
H 0.46 0.02 2.77
C 0.64 1.53 -3.92
H 1.61 0.03 0.28
H -0.05 -0.75 -2.13
H 0.63 -1.43 -4.08
H 0.47 -2.08 5.78
C -2.16 -0.67 1.68
H 2.80 0.15 -1.58
C -1.90 -0.39 4.04
H 2.18 -0.32 -6.42
H -0.98 1.51 -1.89
H 0.21 2.54 -3.94
C -0.66 -0.99 4.33
S -2.08 0.08 0.05
C 2.58 -0.78 -3.47
H 1.21 -1.82 -1.58
H -3.54 -1.16 6.92
C -1.52 -1.73 6.48
H 0.95 3.30 -1.85
H 3.40 -0.21 -3.93
C 1.45 -1.76 3.25
C 1.00 2.26 -1.52
H 0.45 -0.45 -6.20
C -0.49 -1.66 5.55
C 1.57 1.45 -2.70
H -4.16 0.78 2.78
H -0.92 2.71 -0.64
H 1.48 -2.68 3.81
C 0.90 -0.78 -1.58
H -1.37 -1.41 1.79
C 1.99 0.03 -2.31
C 1.38 -0.20 -5.68
C 1.59 -1.21 -4.55
H -3.13 -1.21 1.69
C -3.16 1.24 2.77
H -0.26 1.23 1.02
C 0.67 -0.33 -0.14
SMILES: C=Cc1ccccc1N(C)CS[C@H]1CC[C@H]2CCCCC[C@H]2CC1

20
C6H13N
C -1.47 -0.46 -0.33
H -0.98 -0.75 -1.26
C 1.71 0.18 -1.70
H 0.28 1.62 -1.63
H -1.80 0.57 -0.42
C -0.53 -0.61 0.86
C 0.77 0.18 0.64
H -1.47 0.91 2.08
N 1.10 1.36 -2.14
H 0.51 1.23 0.46
H 0.95 1.39 -3.13
H -2.14 -0.70 2.32
H -2.36 -1.08 -0.21
C -1.22 -0.15 2.14
H 1.35 0.16 1.56
C 1.61 -0.36 -0.48
H -0.27 -1.66 0.97
H -0.57 -0.29 3.01
H 2.18 -1.25 -0.29
H 2.36 -0.28 -2.44
SMILES: CC(C)C/C=C\N

25
C12H11NO
H 2.91 1.79 3.36
N 2.03 1.65 0.11
C -0.62 -0.24 -1.18
C 0.17 1.10 1.51
H 0.50 1.12 3.62
C 0.75 1.31 0.25
C -1.97 -0.46 -1.43
C 0.94 1.28 2.65
C -0.26 -2.64 -1.25
H -0.90 1.86 -0.99
C -0.07 1.15 -1.00
H 0.58 1.42 -1.84
H -2.64 0.39 -1.51
H 3.81 2.09 1.05
C 2.77 1.81 1.21
C 0.24 -1.35 -1.09
C 2.27 1.65 2.50
C -1.61 -2.84 -1.49
H -3.52 -1.90 -1.77
H 1.29 -1.19 -0.89
H -1.46 0.34 0.86
O -1.14 0.75 1.67
H 0.41 -3.48 -1.18
H -2.00 -3.85 -1.61
C -2.47 -1.75 -1.58
SMILES: Oc1cccnc1Cc1ccccc1